# Bond strengths, calculated (gas phase, 298.15 K, from a machine-learned potential, ±1.9 kJ/mol)

## C=NOC(=O)CCOC

| bond | radicals formed | bond dissociation enthalpy (kJ/mol) |
| --- | --- | --- |
| C-H | [CH]=NOC(=O)CCOC + [H] (hydrogen atom) | 437.9 |
| C-H | [CH2]OCCC(=O)ON=C + [H] (hydrogen atom) | 402.9 |
| C-H | C=NOC(=O)C[CH]OC + [H] (hydrogen atom) | 399.8 |
| C-H | C=NOC(=O)[CH]COC + [H] (hydrogen atom) | 398.2 |
| C-C | C=NO[C]=O + [CH2]COC | 384.5 |
| C-O | [CH2]CC(=O)ON=C + C[O] (methoxy radical) | 358.5 |
| C-O | C=NOC(=O)CC[O] + [CH3] (methyl radical) | 350.5 |
| C-C | [CH2]C(=O)ON=C + [CH2]OC | 347.6 |
| C-O | C=N[O] + COCC[C]=O | 301.9 |
| N-O | C=[N] + COCCC([O])=O | 207.0 |

## C=COC(=O)CCCO

| bond | radicals formed | bond dissociation enthalpy (kJ/mol) |
| --- | --- | --- |
| C-H | [CH]=COC(=O)CCCO + [H] (hydrogen atom) | 477.8 |
| C-H | C=[C]OC(=O)CCCO + [H] (hydrogen atom) | 472.7 |
| O-H | C=COC(=O)CCC[O] + [H] (hydrogen atom) | 439.4 |
| C-O | [CH]=C (vinyl radical) + [O]C(=O)CCCO | 423.1 |
| C-H | C=COC(=O)C[CH]CO + [H] (hydrogen atom) | 416.0 |
| C-O | [CH2]CCC(=O)OC=C + [OH] (hydroxyl radical) | 398.6 |
| C-C | C=CO[C]=O + [CH2]CCO | 398.3 |
| C-H | C=COC(=O)[CH]CCO + [H] (hydrogen atom) | 392.4 |
| C-H | C=COC(=O)CC[CH]O + [H] (hydrogen atom) | 389.4 |
| C-C | [CH2]CC(=O)OC=C + [CH2]O | 366.7 |
| C-C | [CH2]C(=O)OC=C + [CH2]CO | 364.5 |
| C-O | C=C[O] + O=[C]CCCO | 321.0 |

## CC(=O)N(C)CS

| bond | radicals formed | bond dissociation enthalpy (kJ/mol) |
| --- | --- | --- |
| C-H | [CH2]C(=O)N(C)CS + [H] (hydrogen atom) | 413.8 |
| C-H | CC(=O)N(C)[CH]S + [H] (hydrogen atom) | 397.2 |
| C-H | [CH2]N(CS)C(C)=O + [H] (hydrogen atom) | 389.9 |
| C-N | C[C]=O (acetyl radical) + C[N]CS | 383.2 |
| C-N | CC(=O)[N]CS + [CH3] (methyl radical) | 375.1 |
| S-H | CC(=O)N(C)C[S] + [H] (hydrogen atom) | 370.0 |
| C-C | [CH3] (methyl radical) + CN([C]=O)CS | 366.0 |
| C-N | C[N]C(C)=O + [CH2]S | 355.8 |
| C-S | [CH2]N(C)C(C)=O + [SH] (sulfanyl radical) | 284.7 |

## N#CCSCCO

| bond | radicals formed | bond dissociation enthalpy (kJ/mol) |
| --- | --- | --- |
| C-C | [C]#N + [CH2]SCCO | 463.9 |
| O-H | N#CCSCC[O] + [H] (hydrogen atom) | 444.2 |
| C-H | N#CCS[CH]CO + [H] (hydrogen atom) | 395.4 |
| C-O | [CH2]CSCC#N + [OH] (hydroxyl radical) | 393.2 |
| C-H | N#CCSC[CH]O + [H] (hydrogen atom) | 389.7 |
| C-H | N#C[CH]SCCO + [H] (hydrogen atom) | 361.3 |
| C-C | [CH2]SCC#N + [CH2]O | 342.9 |
| C-S | N#CC[S] + [CH2]CO | 324.8 |
| C-S | [CH2]C#N + OCC[S] | 271.1 |